## Acidities of CC(=O)NCNCS (calculated, gas phase, 298.15 K, ±0.5 kcal/mol)

| ion formed | atom | deprotonation enthalpy (kcal/mol) |
| --- | --- | --- |
| CC(=O)NCNC[S-] | S | 339.4 |
| CC(=O)[N-]CNCS | N | 352.5 |
| [CH2-]C(=O)NCNCS | C | 366.6 |